Isomers, computed (gas phase, 298.15 K):

C3H7NO3S (±0.8 kJ/mol):

| isomer | ΔH relative to the lowest isomer listed (kJ/mol) |
| --- | --- |
| C/C(=N\O)S(C)(=O)=O | 0 |
| C/C(=N/O)S(C)(=O)=O | 16 |

C7H9B (±1.5 kJ/mol):

| isomer | ΔH relative to the lowest isomer listed (kJ/mol) |
| --- | --- |
| BCc1ccccc1 | 0 |
| CC#CBCC#CC | 232 |
| C#CCCBC#CC | 249 |

C14H25N3OSi (±3 kJ/mol):

| isomer | ΔH relative to the lowest isomer listed (kJ/mol) |
| --- | --- |
| C[Si](C)(C)N(c1ccccc1)[C@@H]1CCNC[C@H]1NO | 0 |
| CO[C@@H]1C[C@@]1(C[Si](C)(C)C)NCc1ccc(N)cn1 | 25 |

C10H17BO2 (±1 kJ/mol):

| isomer | ΔH relative to the lowest isomer listed (kJ/mol) |
| --- | --- |
| C=CC[C@@H](C=C)C[C@H](C=C)B(O)O | 0 |
| C=CC[C@@H](C=C)C[C@@H](C=C)B(O)O | 3 |